## Computed geometry (isolated molecules, Å, at the energy minimum)

40
C12H23NO2S2
C -1.492 -0.199 1.614
O -1.330 -2.053 -0.761
H -0.357 2.549 -1.014
H 1.623 -1.840 4.369
C -2.412 -0.568 -2.568
H 2.005 -0.351 -1.985
H -2.172 0.297 2.310
H 1.528 -1.803 -0.352
H 0.383 0.420 2.501
H -1.033 1.708 0.796
S -0.658 -1.106 3.991
C 1.894 1.661 -2.173
H -0.038 -2.316 1.256
H -2.370 0.914 0.017
H 1.349 -2.011 2.272
C -0.424 0.448 -0.770
H 0.403 2.736 -3.311
C 1.064 0.283 -0.318
H -2.760 -1.508 -2.993
C -0.521 1.696 -1.680
H 2.072 2.523 -1.522
N 2.052 0.456 -1.376
C -1.366 0.738 0.416
O 0.060 -1.328 -2.671
H 0.764 -1.390 5.846
C 0.646 -1.537 1.587
H -1.954 -1.141 1.324
H -3.156 -0.175 -1.881
S -0.944 -1.025 -1.686
C 0.509 1.780 -2.795
C 0.944 -1.114 4.810
C -0.183 -0.504 2.341
H 2.489 -0.823 0.720
H 0.366 0.985 -3.527
H 1.201 1.123 0.376
H 2.671 1.667 -2.936
C 1.465 -1.012 0.398
H -2.175 0.138 -3.357
H 1.394 -0.122 4.783
H -1.540 1.805 -2.053

Structure: CS[C@H]1CC[C@H]2NCCC[C@]2(S(C)(=O)=O)CC1

40
C12H23NO2S2
C -1.421 -0.372 -0.167
H 3.250 3.599 -2.124
H -2.518 -1.886 0.600
H 2.914 2.850 -0.556
C 0.355 1.983 0.454
H 1.466 0.466 -0.562
C 2.482 3.423 -1.375
H 1.121 2.645 0.858
C 0.644 -1.858 -0.126
H -1.562 2.261 -2.436
H -2.124 -0.014 -2.125
H -2.206 2.129 -0.812
H 0.269 -3.852 -0.826
S 1.155 2.522 -2.192
C -0.255 -3.080 -0.260
H 1.270 -2.574 2.587
H 1.701 0.468 1.161
H -0.362 3.605 -0.732
H -2.226 -3.518 -1.044
H -0.502 -3.494 0.718
O -0.566 0.403 2.876
C 0.937 0.570 0.388
C -0.031 -0.625 0.499
H 0.905 -1.599 4.034
O -1.388 -1.885 2.437
S -0.365 -0.885 2.269
H -0.373 0.032 -2.051
H -1.303 -2.374 -2.002
C -1.539 -2.676 -0.977
C -1.282 0.334 -1.526
H -1.990 0.292 0.489
H 1.570 -2.087 0.405
C -1.356 1.857 -1.443
N -2.236 -1.577 -0.321
C 1.114 -1.569 2.967
C -0.116 2.552 -0.886
H 0.950 -1.548 -1.130
H 2.124 4.382 -1.005
H 1.968 -0.928 2.773
H -0.473 2.027 1.162

Structure: CS[C@H]1CC[C@H]2NCCC[C@@]2(S(C)(=O)=O)CC1

22
C10H8ClNO2
C -2.010 -0.111 -1.433
C -0.687 0.301 -1.367
Cl 4.133 -0.237 -0.348
H 2.185 -1.384 -0.981
C -1.834 -0.987 0.815
N -5.057 -1.530 -0.443
H 1.834 3.135 1.602
C 0.071 0.077 -0.219
O 1.971 0.920 2.149
H 1.741 1.101 -1.066
C 1.773 1.356 1.046
C -0.513 -0.569 0.872
C -2.585 -0.758 -0.339
C 2.427 -0.718 -0.159
H -2.598 0.067 -2.321
C 1.524 0.505 -0.182
O 1.702 2.666 0.767
H -2.289 -1.484 1.659
C -3.953 -1.185 -0.398
H 2.343 -1.242 0.788
H 0.064 -0.730 1.773
H -0.241 0.807 -2.213

Structure: N#Cc1ccc([C@H](CCl)C(=O)O)cc1